Conformers (computed, isolated molecules, atoms numbered as in the SMILES, hydrogens last, ±0.4 kJ/mol)

COC(=O)C[SiH2]C(=O)OC

conformer: shape | energy above the lowest (kJ/mol)
1: C1-O2-C3-O4 -1°; O2-C3-C5-Si6 -169°; C3-C5-Si6-C7 58°; C5-Si6-C7-O8 29°; Si6-C7-O9-C10 180° | 0.0
2: C1-O2-C3-O4 1°; O2-C3-C5-Si6 94°; C3-C5-Si6-C7 -174°; C5-Si6-C7-O8 7°; Si6-C7-O9-C10 -180° | 0.5
3: C1-O2-C3-O4 7°; O2-C3-C5-Si6 103°; C3-C5-Si6-C7 -52°; C5-Si6-C7-O8 51°; Si6-C7-O9-C10 -179° | 1.1
4: C1-O2-C3-O4 4°; O2-C3-C5-Si6 42°; C3-C5-Si6-C7 42°; C5-Si6-C7-O8 2°; Si6-C7-O9-C10 -180° | 1.4
5: C1-O2-C3-O4 -1°; O2-C3-C5-Si6 157°; C3-C5-Si6-C7 -173°; C5-Si6-C7-O8 2°; Si6-C7-O9-C10 -180° | 2.4

COC(=O)C[SiH2]C(C)=O

1: C1-O2-C3-O4 -1°; O2-C3-C5-Si6 157°; C3-C5-Si6-C7 68°; C5-Si6-C7-C8 -125° | 0.0
2: C1-O2-C3-O4 1°; O2-C3-C5-Si6 156°; C3-C5-Si6-C7 -50°; C5-Si6-C7-C8 145° | 1.7
3: C1-O2-C3-O4 -2°; O2-C3-C5-Si6 -153°; C3-C5-Si6-C7 51°; C5-Si6-C7-C8 -155° | 1.8
4: C1-O2-C3-O4 -2°; O2-C3-C5-Si6 57°; C3-C5-Si6-C7 -80°; C5-Si6-C7-C8 123° | 2.6
5: C1-O2-C3-O4 0°; O2-C3-C5-Si6 -91°; C3-C5-Si6-C7 -179°; C5-Si6-C7-C8 177° | 4.1

COC(=O)C[SiH2]C(F)(F)F

1: C1-O2-C3-O4 0°; O2-C3-C5-Si6 -180°; C3-C5-Si6-C7 -180°; C5-Si6-C7-F8 60° | 0.0
2: C1-O2-C3-O4 4°; O2-C3-C5-Si6 105°; C3-C5-Si6-C7 -58°; C5-Si6-C7-F8 -178° | 0.2
3: C1-O2-C3-O4 -1°; O2-C3-C5-Si6 -103°; C3-C5-Si6-C7 175°; C5-Si6-C7-F8 -61° | 1.2
4: C1-O2-C3-O4 -2°; O2-C3-C5-Si6 -59°; C3-C5-Si6-C7 -51°; C5-Si6-C7-F8 -179° | 2.1

COC(=O)C[SiH2]CC#N

1: C1-O2-C3-O4 0°; O2-C3-C5-Si6 -123°; C3-C5-Si6-C7 -70°; C5-Si6-C7-C8 -59° | 0.0
2: C1-O2-C3-O4 2°; O2-C3-C5-Si6 92°; C3-C5-Si6-C7 33°; C5-Si6-C7-C8 -75° | 0.3
3: C1-O2-C3-O4 3°; O2-C3-C5-Si6 89°; C3-C5-Si6-C7 -58°; C5-Si6-C7-C8 72° | 1.5
4: C1-O2-C3-O4 1°; O2-C3-C5-Si6 161°; C3-C5-Si6-C7 -48°; C5-Si6-C7-C8 -42° | 1.9
5: C1-O2-C3-O4 0°; O2-C3-C5-Si6 -107°; C3-C5-Si6-C7 -62°; C5-Si6-C7-C8 177° | 2.4

COC(=O)C[SiH2]CC(C)=O

1: C1-O2-C3-O4 -1°; O2-C3-C5-Si6 -109°; C3-C5-Si6-C7 -54°; C5-Si6-C7-C8 -47°; Si6-C7-C8-C9 145° | 0.0
2: C1-O2-C3-O4 5°; O2-C3-C5-Si6 94°; C3-C5-Si6-C7 44°; C5-Si6-C7-C8 -65°; Si6-C7-C8-C9 148° | 0.3
3: C1-O2-C3-O4 -5°; O2-C3-C5-Si6 -137°; C3-C5-Si6-C7 57°; C5-Si6-C7-C8 -52°; Si6-C7-C8-C9 -84° | 1.1
4: C1-O2-C3-O4 -1°; O2-C3-C5-Si6 81°; C3-C5-Si6-C7 -57°; C5-Si6-C7-C8 -50°; Si6-C7-C8-C9 152° | 5.1
5: C1-O2-C3-O4 0°; O2-C3-C5-Si6 84°; C3-C5-Si6-C7 -71°; C5-Si6-C7-C8 -60°; Si6-C7-C8-C9 111° | 6.3

COC(=O)C[SiH2]CCl

1: C1-O2-C3-O4 1°; O2-C3-C5-Si6 159°; C3-C5-Si6-C7 -48°; C5-Si6-C7-Cl8 -50° | 0.0
2: C1-O2-C3-O4 -1°; O2-C3-C5-Si6 178°; C3-C5-Si6-C7 59°; C5-Si6-C7-Cl8 54° | 0.3
3: C1-O2-C3-O4 0°; O2-C3-C5-Si6 83°; C3-C5-Si6-C7 -54°; C5-Si6-C7-Cl8 -176° | 2.0
4: C1-O2-C3-O4 0°; O2-C3-C5-Si6 88°; C3-C5-Si6-C7 174°; C5-Si6-C7-Cl8 59° | 2.5